# Isomers, computed (gas phase, 298.15 K)

## C7H9F3 (±0.2 kcal/mol)

isomer,ΔH relative to the lowest isomer listed (kcal/mol)
FC(F)(F)[C@@H]1[C@@H]2CCC[C@@H]21,5.8
FC(F)(F)[C@H]1[C@@H]2CCC[C@@H]21,0.0

## C6H11NO2S2 (±0.2 kcal/mol)

isomer,ΔH relative to the lowest isomer listed (kcal/mol)
CS[C@@H]1CSCN[C@H]1C(=O)O,1.6
CS[C@@H]1CSCN[C@@H]1C(=O)O,0.0

## C5H5N3O3 (±0.5 kcal/mol)

isomer,ΔH relative to the lowest isomer listed (kcal/mol)
COc1cnc([N+](=O)[O-])nc1,121.4
COc1ncnnc1C(=O)O,58.9
Nc1nc(=O)[nH]cc1C(=O)O,0.0

## C8H13BN2O2S (±0.2 kcal/mol)

isomer,ΔH relative to the lowest isomer listed (kcal/mol)
C#COB(O)[C@@H]1CNC[C@@H]2SNC[C@H]21,3.9
C#COB(O)[C@@H]1CNC[C@H]2SNC[C@@H]21,1.8
C#COB(O)[C@@H]1CNC[C@@H]2SNC[C@@H]21,1.1
C#COB(O)[C@@H]1CNC[C@H]2SNC[C@H]21,0.0

## C15H14OS (±0.3 kcal/mol)

isomer,ΔH relative to the lowest isomer listed (kcal/mol)
C(=C/[C@@H]1C[C@H]1Oc1ccccc1)/c1cccs1,2.5
C(=C/[C@@H]1C[C@@H]1Oc1ccccc1)/c1cccs1,1.5
C(=C\[C@@H]1C[C@@H]1Oc1ccccc1)/c1cccs1,0.4
C(=C\[C@@H]1C[C@H]1Oc1ccccc1)/c1cccs1,0.0

## C5H7ClF3NO2 (±0.5 kcal/mol)

isomer,ΔH relative to the lowest isomer listed (kcal/mol)
CO[C@@]1(OC(F)(F)F)CN[C@H]1Cl,22.1
N=C(COC(F)(F)F)OCCCl,0.0

## C9H8N2O (±0.5 kcal/mol)

isomer,ΔH relative to the lowest isomer listed (kcal/mol)
COc1cccc2nnccc12,49.3
C#Cc1cnccc1NC(C)=O,45.0
Nc1ccc2ccc(O)nc2c1,0.0

## C6H7FO2 (±0.19 kcal/mol)

isomer,ΔH relative to the lowest isomer listed (kcal/mol)
O=C(O)/C=C\[C@@H]1C[C@H]1F,0.7
O=C(O)/C=C/[C@@H]1C[C@H]1F,0.4
O=C(O)/C=C\[C@@H]1C[C@@H]1F,0.4
O=C(O)/C=C/[C@@H]1C[C@@H]1F,0.0